Reaction enthalpies from bond strengths, computed (isolated molecules, 298.15 K, bond dissociation enthalpies in kJ/mol, ±2 kJ/mol)

OCc1cccc(CCBr)c1 + OO → OCBr + OCc1cccc(CO)c1
Broken: C-C in OCc1cccc(CCBr)c1 326.3, O-O in OO 209.5
Formed: C-O in OCBr 397.4, C-O in OCc1cccc(CO)c1 339.5
ΔH = 535.8 - 736.9 = -201.1 kJ/mol